Geometry, computed (isolated molecules, Å, at the energy minimum)

39
C16H17NO4S
C 2.7143 -1.1800 -1.0135
H 0.5103 -2.3014 1.3321
H 5.3462 -0.7794 -1.1010
C 0.5322 0.3467 -1.7831
O 3.7369 -1.9583 -0.5765
C 5.0001 -1.8105 -1.2106
H -6.7594 3.5828 3.4745
C 2.8497 -0.2590 -2.0435
C -6.6790 3.0116 2.5545
H -0.3268 0.9318 -2.0854
H 5.5935 -3.7963 -0.6548
S -2.2675 2.7620 1.1801
H 1.1054 1.8233 -3.6354
C -1.6700 0.4044 0.3464
C 1.4312 -2.3834 0.7657
H -7.2515 3.5281 1.7862
C 1.7454 0.4974 -2.4261
C -5.2338 2.9815 2.1348
H 6.0385 -2.5495 0.5155
C 1.4902 -1.3763 -0.3462
C -3.0323 0.3360 0.7564
O -4.5132 3.9609 2.1701
C 5.9496 -2.7744 -0.5452
O 1.9354 1.3784 -3.4514
H 3.7808 -0.1080 -2.5653
C 0.4107 -0.5965 -0.7526
C -0.9412 -0.7870 -0.1385
H 4.9026 -2.0282 -2.2772
H 2.2809 -2.2515 1.4333
C -1.1392 1.6558 0.5249
O -1.4409 -1.8940 -0.0397
H 6.9353 -2.6975 -1.0013
N -4.7792 1.7747 1.6835
H -5.4070 0.9906 1.6773
H -7.0994 2.0194 2.7015
H -3.6193 -0.5680 0.7030
H 1.4894 -3.3970 0.3687
C -3.4873 1.5351 1.2199
H -0.1314 1.9756 0.3189

Structure: CCOc1cc(O)cc(C(=O)c2csc(NC(C)=O)c2)c1C